Conformers of CC(C)(C)N1C[C@@H](Cc2ccccc2)CC[C@@H]1S(C)(=O)=O, calculated (isolated molecules, atoms numbered as in the SMILES, hydrogens last, from a machine-learned potential, ±0.004 eV)

conformer	shape	relative energy (eV)
1	C1-C2-N5-C6 -74°; C6-C7-C8-C9 -63°; C7-C8-C9-C10 111°; C16-C17-S18-C19 -169°	0.000
2	C1-C2-N5-C6 -72°; C6-C7-C8-C9 -63°; C7-C8-C9-C10 138°; C16-C17-S18-C19 -51°; C2 on N5 equatorial; C8 on C7 axial; S18 on C17 axial	0.022
3	C1-C2-N5-C6 -73°; C6-C7-C8-C9 178°; C7-C8-C9-C10 -126°; C16-C17-S18-C19 -172°	0.037
4	C1-C2-N5-C6 -62°; C6-C7-C8-C9 -66°; C7-C8-C9-C10 119°; C16-C17-S18-C19 48°	0.044
5	C1-C2-N5-C6 -73°; C6-C7-C8-C9 59°; C7-C8-C9-C10 94°; C16-C17-S18-C19 -174°	0.044